# Calculated isomers (isolated molecules, 298.15 K)

## C6H8N2O3S (±0.5 kcal/mol)

isomer	enthalpy above the lowest of these (kcal/mol)
CS(=O)(=O)/C=N\C(=O)CCC#N	0.0
CS(=O)(=O)c1cncc(NO)c1	21.6

## C6H7F2N (±0.19 kcal/mol)

isomer	enthalpy above the lowest of these (kcal/mol)
C#C/C(CC(F)F)=N\C	0.0
C#C/C(CC(F)F)=N/C	3.6

## C11H9FN2O2 (±0.3 kcal/mol)

isomer	enthalpy above the lowest of these (kcal/mol)
N#Cc1ccc(CC(=O)O/N=C\CF)cc1	0.0
N#Cc1ccc(CC(=O)O/N=C/CF)cc1	0.4

## C8H13NSi (±0.5 kcal/mol)

isomer	enthalpy above the lowest of these (kcal/mol)
C[Si](C)(C)/C=C/C=C\C#N	0.0
C=C[C@H]([SiH3])N/C=C\C#CC	67.9

## C5H4F3N3O2 (±0.2 kcal/mol)

isomer	enthalpy above the lowest of these (kcal/mol)
O/N=C/n1cnc(OC(F)(F)F)c1	0.0
O/N=C\n1cnc(OC(F)(F)F)c1	0.5

## C10H7NO2 (±0.6 kcal/mol)

isomer	enthalpy above the lowest of these (kcal/mol)
N#Cc1ccc(/C=C/C(=O)O)cc1	0.0
CC(=O)C(=O)c1ccc(C#N)cc1	11.4
O=Cc1cc(-c2ccccc2)no1	38.3

## C12H14N2O2S (±0.3 kcal/mol)

isomer	enthalpy above the lowest of these (kcal/mol)
CO[C@H]1C[C@H](C#N)[C@@](S)(C(=O)n2cccc2)C1	0.0
CO[C@H]1C[C@@H](C#N)[C@](S)(C(=O)n2cccc2)C1	1.5
CO[C@H]1C[C@@H](C#N)[C@@](S)(C(=O)n2cccc2)C1	1.9
CO[C@H]1C[C@H](C#N)[C@](S)(C(=O)n2cccc2)C1	2.0

## C11H14O4S2 (±0.7 kcal/mol)

isomer	enthalpy above the lowest of these (kcal/mol)
COc1ccc(CC(=O)SCS(C)(=O)=O)cc1	0.0
CS(=O)(=O)C/C=C\c1cccc(S(C)(=O)=O)c1	9.2
Oc1cc(O[C@H]2OCC[C@@H]3SCC[C@H]23)c(O)s1	11.7